**Reaction enthalpies from bond strengths, computed (isolated molecules, 298.15 K, bond dissociation enthalpies in kJ/mol, ±2 kJ/mol)**

CC(=O)CCC(N)O + O -> OO + CC(=O)CCCN
Broken: O-C in CC(=O)CCC(N)O 393, O-H in O 496
Formed: O-O in OO 210, C-H in CC(=O)CCCN 385
ΔH = 889 - 595 = 294 kJ/mol

CSc1ccc(O)cc1 + CCl -> CO + CSc1ccc(Cl)cc1
Broken: O-C in CSc1ccc(O)cc1 466, C-Cl in CCl 350
Formed: O-C in CO 384, C-Cl in CSc1ccc(Cl)cc1 404
ΔH = 816 - 788 = 28 kJ/mol